Conformers (calculated, gas phase, atoms numbered as in the SMILES, hydrogens last, ±0.1 kcal/mol):

C[C@@H]1CSC[C@@H]2[C@@H]1CCCC[C@]2(/C=N\O)S(C)(=O)=O

conformer,shape,relative energy (kcal/mol)
1,C11-C12-C13-N14 -42°; C13-N14-O15-H39 179°; C11-C12-S16-C17 42°,0.00
2,C11-C12-C13-N14 40°; C13-N14-O15-H39 179°; C11-C12-S16-C17 58°,0.93
3,C11-C12-C13-N14 -26°; C13-N14-O15-H39 178°; C11-C12-S16-C17 74°; C1 on C2 axial; C12 on C6 equatorial; C8 on C7 equatorial,3.23
4,C11-C12-C13-N14 161°; C13-N14-O15-H39 -178°; C11-C12-S16-C17 -173°; C1 on C2 axial; C12 on C6 equatorial; C8 on C7 equatorial,3.68
5,C11-C12-C13-N14 60°; C13-N14-O15-H39 177°; C11-C12-S16-C17 39°,3.71

C[C@@H]1CSC[C@@H]2[C@H]1CCCC[C@@]2(/C=N/O)S(C)(=O)=O

conformer,shape,relative energy (kcal/mol)
1,C11-C12-C13-N14 15°; C13-N14-O15-H39 179°; C11-C12-S16-C17 -51°; C1 on C2 equatorial; C12 on C6 axial; C8 on C7 equatorial,0.00
2,C11-C12-C13-N14 2°; C13-N14-O15-H39 178°; C11-C12-S16-C17 -70°,0.84
3,C11-C12-C13-N14 12°; C13-N14-O15-H39 -178°; C11-C12-S16-C17 -179°; C1 on C2 axial; C12 on C6 equatorial; C8 on C7 axial,0.88

C[C@@H]1CSC[C@@H]2[C@H]1CCCC[C@@]2(/C=N\O)S(C)(=O)=O

conformer,shape,relative energy (kcal/mol)
1,C11-C12-C13-N14 19°; C13-N14-O15-H39 -178°; C11-C12-S16-C17 -56°; C1 on C2 equatorial; C12 on C6 axial; C8 on C7 equatorial,0.00
2,C11-C12-C13-N14 -47°; C13-N14-O15-H39 179°; C11-C12-S16-C17 179°; C1 on C2 axial; C12 on C6 equatorial; C8 on C7 axial,0.30
3,C11-C12-C13-N14 23°; C13-N14-O15-H39 -178°; C11-C12-S16-C17 -70°,0.55
4,C11-C12-C13-N14 178°; C13-N14-O15-H39 179°; C11-C12-S16-C17 -77°; C1 on C2 axial; C12 on C6 equatorial; C8 on C7 axial,0.69
5,C11-C12-C13-N14 -8°; C13-N14-O15-H39 179°; C11-C12-S16-C17 -171°; C1 on C2 axial; C12 on C6 equatorial; C8 on C7 axial,0.72

C[C@@H]1CSC[C@@H]2CCC[C@](Cc3noc(N(C)C)n3)(NO)[C@H]21

conformer,shape,relative energy (kcal/mol)
1,C9-C10-C11-C12 -162°; C10-C11-C12-N13 -106°; O14-C15-N16-C17 16°; C9-C10-N20-O21 59°; C10-N20-O21-H47 102°; hydrogen bond O21-H···N19 2.04 Å,0.00
2,C9-C10-C11-C12 176°; C10-C11-C12-N13 -104°; O14-C15-N16-C17 15°; C9-C10-N20-O21 -74°; C10-N20-O21-H47 121°,1.51
3,C9-C10-C11-C12 -78°; C10-C11-C12-N13 90°; O14-C15-N16-C17 -18°; C9-C10-N20-O21 -79°; C10-N20-O21-H47 122°,2.00
4,C9-C10-C11-C12 175°; C10-C11-C12-N13 77°; O14-C15-N16-C17 -169°; C9-C10-N20-O21 60°; C10-N20-O21-H47 -125°,2.68
5,C9-C10-C11-C12 70°; C10-C11-C12-N13 105°; O14-C15-N16-C17 -168°; C9-C10-N20-O21 55°; C10-N20-O21-H47 127°,3.85

C[C@@H]1CSCC[C@@H]1[C@@H](N)Nc1nc(C(=O)O)no1

conformer,shape,relative energy (kcal/mol)
1,C6-C7-C8-N9 58°; C7-C8-N9-H31 66°; C7-C8-N10-C11 174°; C8-N10-C11-N12 -12°; N12-C13-C14-O15 0°; C1 on C2 axial; C8 on C7 equatorial,0.00
2,C6-C7-C8-N9 58°; C7-C8-N9-H31 -173°; C7-C8-N10-C11 172°; C8-N10-C11-N12 164°; N12-C13-C14-O15 -4°; C1 on C2 axial; C8 on C7 equatorial,1.34
3,C6-C7-C8-N9 180°; C7-C8-N9-H31 70°; C7-C8-N10-C11 164°; C8-N10-C11-N12 -6°; N12-C13-C14-O15 179°; C1 on C2 axial; C8 on C7 equatorial; hydrogen bond O16-H···N12 2.09 Å,1.34
4,C6-C7-C8-N9 -46°; C7-C8-N9-H31 65°; C7-C8-N10-C11 171°; C8-N10-C11-N12 11°; N12-C13-C14-O15 2°; C1 on C2 axial; C8 on C7 equatorial; hydrogen bond O16-H···N17 2.12 Å,1.61
5,C6-C7-C8-N9 63°; C7-C8-N9-H31 -58°; C7-C8-N10-C11 141°; C8-N10-C11-N12 -16°; N12-C13-C14-O15 179°; C1 on C2 axial; C8 on C7 equatorial,2.00

C[C@@H]1CSCC[C@H]1[C@H](N)Nc1nc(C(=O)O)no1

conformer,shape,relative energy (kcal/mol)
1,C6-C7-C8-N9 59°; C7-C8-N9-H31 165°; C7-C8-N10-C11 -73°; C8-N10-C11-N12 166°; N12-C13-C14-O15 -1°; C1 on C2 equatorial; C8 on C7 equatorial; hydrogen bond O16-H···N17 2.10 Å,0.00
2,C6-C7-C8-N9 68°; C7-C8-N9-H31 172°; C7-C8-N10-C11 92°; C8-N10-C11-N12 1°; N12-C13-C14-O15 4°; C1 on C2 equatorial; C8 on C7 equatorial; hydrogen bond N9-H···N12 2.30 Å,0.25
3,C6-C7-C8-N9 63°; C7-C8-N9-H31 172°; C7-C8-N10-C11 -169°; C8-N10-C11-N12 -166°; N12-C13-C14-O15 -177°; C1 on C2 equatorial; C8 on C7 equatorial,0.37
4,C6-C7-C8-N9 -49°; C7-C8-N9-H31 177°; C7-C8-N10-C11 -171°; C8-N10-C11-N12 -165°; N12-C13-C14-O15 -176°; C1 on C2 axial; C8 on C7 axial,1.53
5,C6-C7-C8-N9 -54°; C7-C8-N9-H31 60°; C7-C8-N10-C11 -144°; C8-N10-C11-N12 -167°; N12-C13-C14-O15 179°; C1 on C2 axial; C8 on C7 axial; hydrogen bond O16-H···N12 2.09 Å,1.78